# Conformers, computed (gas phase, atoms numbered as in the SMILES, hydrogens last, ±0.1 kcal/mol)

## C[Si](C)(C)[C@@H]1C=C(O)C1

conformer  shape                                 relative energy (kcal/mol)
1          C1-Si2-C5-C6 48°; C6-C7-O8-H21 0°     0.00
2          C1-Si2-C5-C6 -71°; C6-C7-O8-H21 178°  0.81

## C[Si](C)(C)[C@@H]1C=C(OC(F)(F)F)C1

conformer  shape                                                  relative energy (kcal/mol)
1          C1-Si2-C5-C6 170°; C6-C7-O8-C9 -3°; C7-O8-C9-F10 60°   0.00
2          C1-Si2-C5-C6 172°; C6-C7-O8-C9 162°; C7-O8-C9-F10 63°  0.48

## C[Si](C)(C)[C@@H]1C=C(Oc2ccccc2)C1

conformer  shape                                                   relative energy (kcal/mol)
1          C1-Si2-C5-C6 166°; C6-C7-O8-C9 -6°; C7-O8-C9-C10 117°   0.00
2          C1-Si2-C5-C6 -69°; C6-C7-O8-C9 6°; C7-O8-C9-C10 -129°   0.05
3          C1-Si2-C5-C6 171°; C6-C7-O8-C9 -142°; C7-O8-C9-C10 35°  0.40
4          C1-Si2-C5-C6 171°; C6-C7-O8-C9 145°; C7-O8-C9-C10 146°  0.67

## Cc1ccc(C2=C[C@@H](C(F)F)C2)cc1

conformer  shape                                 relative energy (kcal/mol)
1          C4-C5-C6-C7 179°; C7-C8-C9-F10 171°   0.00
2          C4-C5-C6-C7 -180°; C7-C8-C9-F10 170°  0.92

## Cc1ccc(C2=C[C@@H](C(N)=O)C2)cc1

conformer  shape                                                   relative energy (kcal/mol)
1          C4-C5-C6-C7 179°; C7-C8-C9-N10 21°; C8-C9-N10-H22 4°    0.00
2          C4-C5-C6-C7 2°; C7-C8-C9-N10 -95°; C8-C9-N10-H22 7°     1.17
3          C4-C5-C6-C7 -1°; C7-C8-C9-N10 -94°; C8-C9-N10-H22 171°  1.21

## Cc1ccc(C2=C[C@@H]([S@@](C)=O)C2)cc1

conformer  shape                                 relative energy (kcal/mol)
1          C4-C5-C6-C7 -176°; C7-C8-S9-C10 177°  0.00
2          C4-C5-C6-C7 -4°; C7-C8-S9-C10 -66°    0.13
3          C4-C5-C6-C7 0°; C7-C8-S9-C10 41°      0.57